Distorted molecules, calculated positions (Å), displacements from the relaxed shape (Å), forces (eV/Å, ±0.009) and work on the way back, half of force times distance (eV). Atoms in the order of the SMILES, hydrogens last

**C#CC/C=C/OCc1ccc(C)cc1**

28
positions, displacements, forces, work
C 5.033 -0.740 1.640 0.031 0.063 -0.002 1.313 -0.283 1.534 -0.010
C 4.245 -0.704 0.734 0.021 0.063 0.011 -1.518 -0.168 -1.313 0.028
C 3.243 -0.712 -0.405 -0.031 0.011 -0.017 1.123 -1.753 1.040 0.036
C 2.134 0.241 -0.300 -0.032 -0.044 -0.071 2.049 2.200 4.336 0.235
C 2.082 1.094 0.784 0.037 0.019 -0.054 -0.822 -1.838 -1.138 0.002
O 1.086 1.937 1.100 -0.010 -0.081 0.031 -1.198 1.297 -2.451 0.085
C 0.130 2.199 -0.073 -0.019 -0.041 -0.110 -3.926 0.132 9.389 0.482
C -0.970 1.098 -0.024 -0.100 -0.039 0.073 4.419 5.917 -10.988 0.737
C -1.401 0.845 -1.467 0.013 0.012 -0.125 -1.961 -2.453 6.396 0.427
C -2.362 -0.147 -1.474 0.023 0.007 -0.005 1.890 2.069 -2.398 -0.035
C -2.749 -0.838 -0.353 0.081 0.028 0.004 -4.038 -3.214 -1.296 0.211
C -3.860 -1.923 -0.506 0.034 -0.004 -0.016 -0.967 1.920 1.985 0.036
C -2.335 -0.625 0.863 -0.063 -0.062 -0.022 4.254 3.137 4.009 0.275
C -1.266 0.482 1.002 0.042 0.054 -0.015 -5.434 -6.506 4.341 0.322
H 5.747 -0.849 2.478 0.055 -0.008 0.030 -0.996 0.260 -1.218 0.047
H 2.835 -1.745 -0.528 -0.008 -0.026 -0.014 0.297 0.544 0.412 0.011
H 3.830 -0.600 -1.287 0.002 -0.084 0.019 0.408 0.422 -0.900 0.026
H 1.461 0.324 -1.044 0.016 0.011 -0.010 -2.078 0.026 -2.368 0.005
H 2.707 1.007 1.648 -0.037 -0.021 -0.013 0.694 -0.185 -0.015 0.011
H 0.584 2.379 -0.897 -0.082 -0.015 0.017 3.258 0.402 -5.435 0.183
H -0.337 3.208 0.252 0.004 0.036 -0.061 0.649 -1.562 -0.457 0.013
H -1.080 1.443 -2.230 -0.008 0.077 -0.008 0.728 1.162 -1.918 -0.049
H -2.740 -0.390 -2.433 0.053 -0.010 0.012 -0.731 -0.574 -0.653 0.020
H -3.745 -2.624 0.318 0.047 0.056 0.037 -0.004 -0.224 -0.201 0.010
H -3.836 -2.405 -1.422 0.007 0.003 0.039 0.287 -1.047 -1.735 0.034
H -4.934 -1.523 -0.402 -0.046 -0.042 -0.010 1.661 -0.154 -0.133 0.034
H -2.587 -1.178 1.785 0.008 -0.064 0.026 -0.148 0.259 -0.943 0.021
H -0.847 0.759 1.897 0.030 0.115 -0.088 0.792 0.215 2.121 0.069

Sum of the work: 3.267 eV. Energy above the relaxed shape: 3.200 eV

**C[S@@](=O)C[C@@](O)(C#N)c1ccc(C(F)(F)F)cc1**

28
positions, displacements, forces, work
C 3.532 0.484 -2.254 -0.101 0.022 0.035 1.226 -2.596 -2.305 0.131
S 2.069 1.365 -2.744 -0.114 -0.086 -0.100 1.842 3.768 3.851 0.460
O 1.528 0.919 -3.986 0.038 0.127 -0.193 -1.461 -2.113 -2.343 -0.064
C 1.072 0.986 -1.171 -0.111 -0.098 -0.011 4.101 6.421 3.075 0.559
C 0.298 -0.174 -1.299 0.027 -0.016 -0.027 -3.213 -0.928 1.358 0.054
O -0.481 0.004 -2.508 0.120 0.041 -0.150 -12.846 -3.039 16.944 2.104
C 1.073 -1.348 -1.370 -0.016 0.044 0.020 6.793 -9.476 -0.185 0.265
N 1.839 -2.377 -1.358 0.095 -0.034 0.093 -5.712 7.481 -0.035 0.400
C -0.464 -0.257 0.199 0.086 -0.019 0.191 -6.282 0.984 -7.468 0.993
C -2.141 0.117 -0.068 -0.290 -0.138 -0.081 6.250 -0.168 6.606 1.162
C -2.677 0.270 1.449 -0.087 0.027 0.259 -5.550 5.130 -17.686 1.980
C -2.091 -0.371 2.287 -0.065 -0.115 -0.071 0.312 -3.210 12.115 0.256
C -2.812 -0.422 3.642 0.031 -0.110 0.028 -2.703 4.971 -1.573 0.337
F -3.600 -1.458 3.683 -0.063 -0.003 -0.016 0.436 -0.893 1.464 0.024
F -3.734 0.720 3.702 -0.004 0.034 0.026 0.453 -1.719 -0.808 0.041
F -2.085 -0.038 4.658 -0.005 0.200 -0.051 0.926 -2.292 1.105 0.260
C -0.849 -0.640 2.451 -0.121 0.114 0.096 10.770 -5.407 -0.140 0.967
C 0.047 -0.803 1.280 0.039 -0.059 0.101 -1.816 1.296 2.235 -0.039
H 4.269 0.611 -3.164 -0.027 0.007 -0.025 -1.381 -0.260 1.807 0.005
H 3.960 0.928 -1.380 -0.145 0.077 0.007 0.113 0.487 0.411 -0.012
H 3.366 -0.640 -2.065 -0.006 -0.054 0.118 0.280 1.754 -0.425 0.073
H 0.456 2.053 -0.787 -0.068 0.111 0.246 1.327 -3.287 -1.675 0.434
H 1.967 1.001 -0.248 0.116 -0.019 0.054 -2.489 -0.472 -2.664 0.212
H -0.005 0.097 -3.113 0.041 -0.064 0.023 11.946 2.268 -14.961 0.000
H -2.215 0.591 -1.031 0.065 -0.041 -0.129 -0.930 0.263 0.005 0.036
H -3.642 0.665 1.191 -0.042 0.041 -0.008 -0.652 -0.072 1.932 -0.004
H -0.219 -1.144 3.362 0.078 0.003 0.098 -2.665 1.509 -1.595 0.180
H 1.024 -1.197 1.175 0.012 -0.047 0.001 0.931 -0.397 0.954 -0.015

Sum of the work: 10.795 eV. Energy above the relaxed shape: 11.486 eV

**CCC(=O)/C=C/c1ccc(C(F)(F)F)cc1**

27
positions, displacements, forces, work
C -4.829 1.251 -2.131 0.000 0.000 0.000 0.692 3.500 -0.695 0.000
C -3.848 0.750 -1.089 0.000 0.000 0.000 0.047 0.380 -0.082 0.000
C -2.408 0.826 -1.536 0.000 0.000 0.000 0.055 0.021 -0.040 0.000
O -2.091 1.233 -2.636 0.000 0.000 0.000 0.002 -0.046 0.056 0.000
C -1.398 0.366 -0.544 0.000 0.000 0.000 0.014 0.002 -0.030 0.000
C -0.095 0.350 -0.858 0.000 0.000 0.000 -0.023 0.000 0.022 0.000
C 1.007 -0.078 0.002 0.000 0.000 0.000 0.043 -0.002 -0.020 0.000
C 2.293 -0.141 -0.541 0.000 0.000 0.000 -0.024 0.008 0.001 0.000
C 3.379 -0.544 0.227 0.000 0.000 0.000 -0.016 -0.005 -0.004 0.000
C 3.183 -0.885 1.557 0.000 0.000 0.000 0.000 0.008 0.010 0.000
C 4.328 -1.345 2.410 0.000 0.000 0.000 -0.018 0.015 -0.001 0.000
F 5.511 -1.117 1.835 0.000 0.000 0.000 0.011 -0.003 -0.003 0.000
F 4.258 -2.660 2.661 0.000 0.000 0.000 -0.001 -0.015 0.000 0.000
F 4.334 -0.728 3.599 0.000 0.000 0.000 0.001 0.001 0.001 0.000
C 1.908 -0.825 2.120 0.000 0.000 0.000 0.004 0.006 -0.036 0.000
C 0.833 -0.425 1.348 0.000 0.000 0.000 -0.004 -0.004 0.028 0.000
H -4.579 2.608 -2.440 0.057 0.313 -0.072 -0.820 -4.364 0.977 0.742
H -4.732 0.685 -3.054 0.000 0.000 0.000 0.076 0.285 -0.105 0.000
H -5.851 1.158 -1.770 0.000 0.000 0.000 0.027 0.290 -0.039 0.000
H -4.048 -0.291 -0.820 0.000 0.000 0.000 -0.067 -0.051 -0.044 0.000
H -3.933 1.312 -0.154 0.000 0.000 0.000 -0.002 -0.020 -0.017 0.000
H -1.761 0.039 0.422 0.000 0.000 0.000 -0.004 -0.001 0.006 0.000
H 0.169 0.682 -1.856 0.000 0.000 0.000 -0.003 0.000 -0.008 0.000
H 2.441 0.131 -1.578 0.000 0.000 0.000 0.000 -0.003 0.008 0.000
H 4.366 -0.589 -0.205 0.000 0.000 0.000 0.008 0.004 0.000 0.000
H 1.767 -1.082 3.159 0.000 0.000 0.000 -0.001 -0.007 0.017 0.000
H -0.148 -0.372 1.799 0.000 0.000 0.000 0.003 -0.001 -0.005 0.000

Sum of the work: 0.742 eV. Energy above the relaxed shape: 1.006 eV

**CC[C@@H]1C(=O)NC(=O)[C@@H]1c1cccs1**

25
positions, displacements, forces, work
C -0.607 -0.463 -2.595 -0.067 -0.064 -0.056 6.521 4.818 2.006 0.429
C -0.714 0.823 -1.591 -0.010 0.055 -0.014 1.844 -5.261 1.027 0.161
C -1.404 0.345 -0.323 0.019 -0.016 -0.021 -1.759 0.176 0.189 0.020
C -1.841 1.533 0.524 -0.003 -0.002 -0.047 0.282 -1.358 1.690 0.039
O -2.234 2.598 0.184 -0.034 -0.029 -0.036 -0.277 0.899 -0.343 0.002
N -1.778 1.100 1.902 -0.001 0.000 0.015 -0.111 1.127 -0.316 0.002
C -1.209 -0.114 2.070 0.047 0.058 0.025 -0.615 -3.405 2.555 0.081
O -1.216 -0.823 3.120 0.008 -0.031 0.045 0.240 2.526 -2.982 0.105
C -0.677 -0.618 0.708 0.025 -0.028 0.027 -2.821 1.957 -0.234 0.066
C 0.732 -0.492 0.690 -0.062 -0.012 -0.012 6.027 -2.298 0.239 0.174
C 1.731 -1.548 0.410 0.038 -0.100 0.057 -3.564 2.238 -0.540 0.195
C 3.009 -0.985 0.492 -0.037 0.042 0.008 2.334 -3.312 -0.768 0.116
C 3.143 0.291 0.910 -0.004 0.036 -0.026 2.110 -0.469 0.097 0.014
S 1.674 0.877 1.279 0.067 -0.078 0.073 -3.474 1.497 0.117 0.170
H 0.016 -1.202 -2.097 -0.041 -0.006 0.001 -0.142 -0.195 -0.265 -0.003
H -0.037 -0.002 -3.453 0.006 0.078 0.001 -0.675 -1.097 0.512 0.045
H -1.491 -0.767 -2.839 0.020 0.048 -0.024 -5.181 -1.934 -1.527 0.080
H 0.283 1.160 -1.301 0.012 -0.031 0.029 -0.070 0.204 -0.447 0.010
H -1.264 1.511 -2.071 0.019 -0.055 -0.031 -1.808 2.755 -1.358 0.072
H -2.422 -0.118 -0.610 -0.052 -0.002 -0.029 1.433 0.412 0.400 0.043
H -2.115 1.651 2.701 0.005 0.002 0.041 0.199 -0.357 -0.723 0.015
H -1.049 -1.608 0.557 -0.097 0.027 0.049 0.269 -0.746 0.054 0.022
H 1.371 -2.537 -0.008 -0.021 -0.107 -0.028 0.934 1.287 0.725 0.089
H 3.893 -1.639 0.308 -0.005 0.009 0.047 -0.673 0.771 0.016 -0.006
H 4.104 0.802 1.099 0.066 -0.024 -0.033 -1.023 -0.236 -0.122 0.029

Sum of the work: 1.970 eV. Energy above the relaxed shape: 1.963 eV